# Vibrations (computed, isolated molecules, harmonic)

## CN(C[C@]1(B(O)OC(F)F)[C@@H](Br)[C@H]1Cl)C(=O)N[C@H]1CCCNC1, C12H20BBrClF2N3O3

Harmonic vibrations (cm^-1): 13, 17, 25, 35, 48, 59, 66, 71, 87, 95, 110, 120, 123, 139, 149, 172, 190, 212, 247, 252, 255, 269, 344, 370, 375, 391, 413, 419, 435, 446, 456, 468, 481, 516, 531, 572, 599, 609, 623, 647, 653, 701, 730, 774, 780, 814, 834, 880, 885, 894, 919, 944, 956, 991, 994, 1011, 1021, 1045, 1070, 1073, 1100, 1106, 1132, 1141, 1148, 1157, 1162, 1171, 1176, 1188, 1200, 1208, 1229, 1236, 1258, 1289, 1295, 1307, 1320, 1335, 1346, 1350, 1368, 1378, 1380, 1394, 1396, 1400, 1415, 1432, 1437, 1452, 1474, 1484, 1489, 1491, 1494, 1505, 1509, 1514, 1533, 1558, 1715, 2896, 2929, 3005, 3016, 3045, 3059, 3079, 3088, 3089, 3090, 3096, 3109, 3118, 3125, 3153, 3178, 3199, 3547, 3633, 3841
Zero-point energy: 215.0 kcal/mol
Entropy at 298.15 K (vibrations below 60 cm^-1 counted as 60): 705.5 J/(mol K)
Rotational constants (GHz): 0.314, 0.097, 0.083

## CN(C[C@]1(B(O)OC(F)F)[C@@H](Br)[C@H]1Cl)C(=O)N[C@@H]1CCCNC1, C12H20BBrClF2N3O3

Harmonic vibrations (cm^-1): 14, 16, 22, 25, 38, 40, 60, 68, 77, 88, 100, 115, 126, 137, 148, 159, 180, 195, 226, 255, 268, 295, 308, 363, 376, 386, 401, 413, 431, 442, 463, 500, 521, 530, 540, 574, 594, 631, 633, 648, 662, 708, 758, 762, 779, 817, 842, 864, 886, 905, 912, 924, 952, 974, 983, 1022, 1041, 1064, 1068, 1077, 1099, 1106, 1117, 1129, 1146, 1150, 1160, 1168, 1172, 1179, 1199, 1202, 1228, 1241, 1261, 1282, 1291, 1306, 1326, 1332, 1339, 1354, 1362, 1374, 1381, 1390, 1398, 1403, 1409, 1423, 1434, 1455, 1472, 1477, 1489, 1493, 1502, 1511, 1513, 1528, 1534, 1558, 1705, 2927, 2970, 3012, 3029, 3056, 3064, 3068, 3069, 3096, 3099, 3112, 3121, 3125, 3155, 3158, 3184, 3197, 3562, 3644, 3739
Zero-point energy: 215.0 kcal/mol
Entropy at 298.15 K (vibrations below 60 cm^-1 counted as 60): 711.0 J/(mol K)
Rotational constants (GHz): 0.264, 0.102, 0.084

## CN(CC1(OC(F)(F)F)CC1)c1cnco1, C9H11F3N2O2

Harmonic vibrations (cm^-1): 17, 25, 51, 72, 106, 154, 176, 194, 214, 256, 277, 286, 328, 384, 400, 430, 474, 496, 546, 576, 629, 648, 651, 695, 705, 769, 777, 783, 804, 871, 905, 928, 937, 961, 995, 1013, 1020, 1051, 1064, 1093, 1107, 1120, 1154, 1161, 1190, 1203, 1236, 1240, 1263, 1282, 1304, 1326, 1339, 1360, 1408, 1426, 1463, 1467, 1486, 1497, 1514, 1525, 1570, 1660, 3018, 3076, 3095, 3130, 3138, 3160, 3163, 3255, 3265, 3285, 3289
Zero-point energy: 128.6 kcal/mol
Entropy at 298.15 K (vibrations below 60 cm^-1 counted as 60): 503.9 J/(mol K)
Rotational constants (GHz): 1.139, 0.320, 0.288

## CN(C[C@H]1C[C@H](OC(F)(F)F)CCN1)c1nnns1, C9H14F3N5OS

Harmonic vibrations (cm^-1): 13, 28, 39, 48, 75, 91, 123, 166, 176, 183, 203, 232, 250, 276, 312, 354, 372, 381, 442, 449, 472, 495, 512, 520, 571, 580, 594, 627, 660, 662, 686, 715, 724, 788, 832, 858, 881, 892, 927, 947, 957, 982, 1010, 1037, 1077, 1099, 1113, 1114, 1138, 1146, 1156, 1181, 1187, 1206, 1214, 1253, 1276, 1284, 1298, 1306, 1320, 1344, 1361, 1370, 1382, 1393, 1396, 1404, 1418, 1422, 1455, 1471, 1482, 1492, 1496, 1498, 1510, 1516, 1581, 3018, 3023, 3035, 3041, 3051, 3055, 3090, 3093, 3095, 3107, 3112, 3125, 3134, 3482
Zero-point energy: 160.1 kcal/mol
Entropy at 298.15 K (vibrations below 60 cm^-1 counted as 60): 564.6 J/(mol K)
Rotational constants (GHz): 0.913, 0.142, 0.138

## CN(C[C@H]1C[C@@H](OC(F)(F)F)CCN1)c1nnns1, C9H14F3N5OS

Harmonic vibrations (cm^-1): 18, 26, 36, 45, 61, 89, 98, 124, 136, 166, 187, 218, 240, 288, 304, 316, 335, 368, 446, 450, 473, 485, 488, 506, 545, 574, 585, 631, 657, 664, 666, 687, 732, 796, 849, 874, 897, 901, 926, 964, 975, 997, 1015, 1064, 1101, 1107, 1110, 1143, 1151, 1159, 1167, 1174, 1183, 1206, 1234, 1262, 1276, 1285, 1302, 1311, 1317, 1330, 1346, 1358, 1375, 1377, 1399, 1410, 1429, 1438, 1451, 1476, 1481, 1492, 1500, 1503, 1513, 1515, 1590, 2923, 2952, 3024, 3036, 3042, 3057, 3064, 3099, 3100, 3104, 3119, 3123, 3167, 3513
Zero-point energy: 159.7 kcal/mol
Entropy at 298.15 K (vibrations below 60 cm^-1 counted as 60): 578.2 J/(mol K)
Rotational constants (GHz): 0.750, 0.136, 0.126

## CN(CC1CCCC1)c1ccccc1, C13H19N

Harmonic vibrations (cm^-1): 18, 30, 55, 73, 118, 160, 184, 211, 255, 288, 339, 376, 422, 443, 498, 525, 556, 585, 625, 629, 704, 758, 763, 779, 823, 824, 878, 881, 903, 914, 965, 973, 973, 988, 997, 1008, 1018, 1048, 1057, 1093, 1113, 1133, 1144, 1148, 1174, 1208, 1212, 1215, 1229, 1260, 1280, 1287, 1300, 1319, 1329, 1344, 1348, 1356, 1376, 1388, 1402, 1411, 1467, 1489, 1493, 1494, 1497, 1501, 1509, 1523, 1533, 1547, 1622, 1655, 2991, 3010, 3029, 3029, 3039, 3045, 3061, 3063, 3073, 3086, 3097, 3100, 3115, 3135, 3179, 3185, 3208, 3215, 3222
Zero-point energy: 185.7 kcal/mol
Entropy at 298.15 K (vibrations below 60 cm^-1 counted as 60): 481.0 J/(mol K)
Rotational constants (GHz): 1.329, 0.379, 0.342